Deprotonation enthalpies, calculated (gas phase, 298.15 K, ±0.5 kcal/mol)

O=C(O)CC(=O)NCO

ion formed,atom,deprotonation enthalpy (kcal/mol)
O=C([O-])CC(=O)NCO,O,327.5
O=C(O)CC(=O)[N-]CO,N,332.7
O=C(O)[CH-]C(=O)NCO,C,334.5
O=C(O)CC(=O)NC[O-],O,348.6

C=CC1CCCC(S)O1

ion formed,atom,deprotonation enthalpy (kcal/mol)
C=CC1CCCC([S-])O1,S,346.4

CC(C)CSCCN

ion formed,atom,deprotonation enthalpy (kcal/mol)
CC(C)CSCC[NH-],N,390.7

COCN(C)C(C)=O

ion formed,atom,deprotonation enthalpy (kcal/mol)
[CH2-]C(=O)N(C)COC,C,370.7